**Calculated reaction enthalpies from bond strengths (isolated molecules, 298.15 K, bond dissociation enthalpies in kJ/mol, ±3 kJ/mol)**

CC(=O)Nc1cc(C(F)(F)F)c(S(C)(=O)=O)o1 + hydrogen bromide, Br → CC(=O)Br + CS(=O)(=O)c1oc(N)cc1C(F)(F)F: ΔH 38.2 kJ/mol
  broken: C-N in CC(=O)Nc1cc(C(F)(F)F)c(S(C)(=O)=O)o1 313.8, Br-H in hydrogen bromide, Br 364.7
  formed: C-Br in CC(=O)Br 290.0, N-H in CS(=O)(=O)c1oc(N)cc1C(F)(F)F 350.3

Fc1c[nH]c(Cc2ccccc2)n1 + hydrogen sulfide, S → Sc1c[nH]c(Cc2ccccc2)n1 + hydrogen fluoride, F: ΔH -34.1 kJ/mol
  broken: C-F in Fc1c[nH]c(Cc2ccccc2)n1 542.5, S-H in hydrogen sulfide, S 380.5
  formed: C-S in Sc1c[nH]c(Cc2ccccc2)n1 386.8, F-H in hydrogen fluoride, F 570.3